# Enthalpies of homolysis, calculated (gas phase, 298.15 K, from a machine-learned potential, ±0.5 kcal/mol)

## FC(F)(F)CCCCCCc1ccccc1

bond	radicals formed	enthalpy of homolysis (kcal/mol)
C-F	[F] + F[C](F)CCCCCCc1ccccc1	127.8
C-C	F[C](F)F + [CH2]CCCCCc1ccccc1	101.9
C-C	[CH2]C(F)(F)F + [CH2]CCCCc1ccccc1	93.2
C-C	[CH2]CC(F)(F)F + [CH2]CCCc1ccccc1	90.0
C-C	[CH2]CCC(F)(F)F + [CH2]CCc1ccccc1	89.4
C-C	[CH2]CCCC(F)(F)F + [CH2]Cc1ccccc1	89.7
C-C	[CH2]CCCCC(F)(F)F + [CH2]c1ccccc1	77.4
C-C	[CH2]CCCCCC(F)(F)F + [c]1ccccc1	102.8
C-H	FC(F)(F)[CH]CCCCCc1ccccc1 + [H]	101.8
C-H	FC(F)(F)C[CH]CCCCc1ccccc1 + [H]	98.6
C-H	FC(F)(F)CC[CH]CCCc1ccccc1 + [H]	98.8
C-H	FC(F)(F)CCC[CH]CCc1ccccc1 + [H]	96.8
C-H	FC(F)(F)CCCC[CH]Cc1ccccc1 + [H]	97.1
C-H	FC(F)(F)CCCCC[CH]c1ccccc1 + [H]	87.9
C-H	FC(F)(F)CCCCCCc1[c]cccc1 + [H]	112.5
C-H	FC(F)(F)CCCCCCc1c[c]ccc1 + [H]	112.5
C-H	FC(F)(F)CCCCCCc1cc[c]cc1 + [H]	113.0

## CC(=O)NCC(=O)C=[N+]=[N-]

bond	radicals formed	enthalpy of homolysis (kcal/mol)
C-C	[CH3] + [N-]=[N+]=CC(=O)CN[C]=O	89.4
C-N	C[C]=O + [N-]=[N+]=CC(=O)C[NH]	95.8
C-N	CC([NH])=O + [CH2]C(=O)C=[N+]=[N-]	90.6
C-C	[CH2]NC(C)=O + [N-]=[N+]=C[C]=O	77.3
C-C	CC(=O)NC[C]=O + [CH]=[N+]=[N-]	90.3
C-H	[CH2]C(=O)NCC(=O)C=[N+]=[N-] + [H]	98.5
N-H	CC(=O)[N]CC(=O)C=[N+]=[N-] + [H]	108.4
C-H	CC(=O)N[CH]C(=O)C=[N+]=[N-] + [H]	82.3
C-H	CC(=O)NCC(=O)[C]=[N+]=[N-] + [H]	105.6

## CC(=O)NC(=O)CC=O

bond	radicals formed	enthalpy of homolysis (kcal/mol)
C-C	[CH3] + O=[C]NC(=O)CC=O	89.9
C-N	C[C]=O + [NH]C(=O)CC=O	101.0
C-N	CC([NH])=O + O=[C]CC=O	101.5
C-C	CC(=O)N[C]=O + [CH2]C=O	79.4
C-C	[CH2]C(=O)NC(C)=O + [CH]=O	78.7
C-H	[CH2]C(=O)NC(=O)CC=O + [H]	98.0
N-H	CC(=O)[N]C(=O)CC=O + [H]	115.5
C-H	CC(=O)NC(=O)[CH]C=O + [H]	90.4
C-H	CC(=O)NC(=O)C[C]=O + [H]	89.9

## NCC(O)C(O)C1CC1

bond	radicals formed	enthalpy of homolysis (kcal/mol)
C-N	[NH2] + [CH2]C(O)C(O)C1CC1	88.4
C-C	[CH2]N + O[CH]C(O)C1CC1	81.7
C-O	NC[CH]C(O)C1CC1 + [OH]	98.6
C-C	NC[CH]O + O[CH]C1CC1	83.0
C-O	NCC(O)[CH]C1CC1 + [OH]	96.3
C-C	NCC(O)[CH]O + [CH]1CC1	95.7
N-H	[NH]CC(O)C(O)C1CC1 + [H]	100.6
C-H	N[CH]C(O)C(O)C1CC1 + [H]	93.8
C-H	NC[C](O)C(O)C1CC1 + [H]	94.6
O-H	NCC([O])C(O)C1CC1 + [H]	108.1
C-H	NCC(O)[C](O)C1CC1 + [H]	92.9
O-H	NCC(O)C([O])C1CC1 + [H]	106.1
C-H	NCC(O)C(O)[C]1CC1 + [H]	106.5
C-H	NCC(O)C(O)C1[CH]C1 + [H]	108.8

## CN(C)c1cccnc1C#N

bond	radicals formed	enthalpy of homolysis (kcal/mol)
C-N	[CH3] + C[N]c1cccnc1C#N	71.6
C-N	C[N]C + N#Cc1[c]cccn1	96.2
C-C	CN(C)c1[c]nccc1 + [C]#N	123.1
C-H	[CH2]N(C)c1cccnc1C#N + [H]	91.2
C-H	CN(C)c1[c]ccnc1C#N + [H]	112.2
C-H	CN(C)c1c[c]cnc1C#N + [H]	112.8
C-H	CN(C)c1cc[c]nc1C#N + [H]	108.9

## C=C(COC=CCC#N)C(F)(F)F

bond	radicals formed	enthalpy of homolysis (kcal/mol)
C-C	C=[C]C(F)(F)F + [CH2]OC=CCC#N	101.1
C-O	[CH2]C(=C)C(F)(F)F + N#CCC=C[O]	50.0
C-O	C=C(C[O])C(F)(F)F + [CH]=CCC#N	100.9
C-C	[CH]=COCC(=C)C(F)(F)F + [CH2]C#N	94.4
C-C	[CH2]C=COCC(=C)C(F)(F)F + [C]#N	104.4
C-C	C=[C]COC=CCC#N + F[C](F)F	107.2
C-F	C=C(COC=CCC#N)[C](F)F + [F]	118.3
C-H	[CH]=C(COC=CCC#N)C(F)(F)F + [H]	113.3
C-H	C=C([CH]OC=CCC#N)C(F)(F)F + [H]	84.4
C-H	C=C(CO[C]=CCC#N)C(F)(F)F + [H]	110.7
C-H	C=C(COC=[C]CC#N)C(F)(F)F + [H]	112.5
C-H	C=C(COC=C[CH]C#N)C(F)(F)F + [H]	80.6

## Cc1cncnc1C(=O)NC1(Br)CCS1

bond	radicals formed	enthalpy of homolysis (kcal/mol)
C-C	[CH3] + O=C(NC1(Br)CCS1)c1[c]cncn1	107.5
C-C	Cc1[c]ncnc1 + O=[C]NC1(Br)CCS1	98.9
C-N	Cc1cncnc1[C]=O + [NH]C1(Br)CCS1	98.0
C-N	Cc1cncnc1C([NH])=O + Br[C]1CCS1	94.3
C-Br	Cc1cncnc1C(=O)N[C]1CCS1 + [Br]	59.1
C-H	[CH2]c1cncnc1C(=O)NC1(Br)CCS1 + [H]	91.1
C-H	Cc1[c]ncnc1C(=O)NC1(Br)CCS1 + [H]	107.4
C-H	Cc1cn[c]nc1C(=O)NC1(Br)CCS1 + [H]	109.7
N-H	Cc1cncnc1C(=O)[N]C1(Br)CCS1 + [H]	110.1
C-H	Cc1cncnc1C(=O)NC1(Br)[CH]CS1 + [H]	98.9
C-H	Cc1cncnc1C(=O)NC1(Br)C[CH]S1 + [H]	95.6

## CC(=O)NCC=C=CB(O)O

bond	radicals formed	enthalpy of homolysis (kcal/mol)
C-C	[CH3] + O=[C]NCC=C=CB(O)O	93.8
C-N	C[C]=O + [NH]CC=C=CB(O)O	100.2
C-N	CC([NH])=O + [CH2]C=C=CB(O)O	87.4
C-C	[CH2]NC(C)=O + [CH]=C=CB(O)O	76.6
C-B	[CH]=C=CCNC(C)=O + O[B]O	102.9
B-O	CC(=O)NCC=C=C[B]O + [OH]	154.2
C-H	[CH2]C(=O)NCC=C=CB(O)O + [H]	102.7
N-H	CC(=O)[N]CC=C=CB(O)O + [H]	111.0
C-H	CC(=O)N[CH]C=C=CB(O)O + [H]	84.9
C-H	CC(=O)NC[C]=C=CB(O)O + [H]	93.7
C-H	CC(=O)NCC=C=[C]B(O)O + [H]	89.3
O-H	CC(=O)NCC=C=CB([O])O + [H]	120.9